**Computed effects of one substituent (gas phase, 298.15 K, ±2 kJ/mol)**

Bond dissociation enthalpy:

substituent	molecule	product	bond dissociation enthalpy (kJ/mol)
isopropenyl	C=C(C)C(C=O)Cc1ccc(C#N)cc1	C=C(C)C([CH]c1ccc(C#N)cc1)C=O + [H]	366.3
methyl	CC(C=O)Cc1ccc(C#N)cc1	CC([CH]c1ccc(C#N)cc1)C=O + [H]	366.9
cyclopropyl	N#Cc1ccc(CC(C=O)C2CC2)cc1	N#Cc1ccc([CH]C(C=O)C2CC2)cc1 + [H]	368.3
H	N#Cc1ccc(CCC=O)cc1	N#Cc1ccc([CH]CC=O)cc1 + [H]	369.0
chloro	N#Cc1ccc(CC(Cl)C=O)cc1	N#Cc1ccc([CH]C(Cl)C=O)cc1 + [H]	369.0
2-thienyl	N#Cc1ccc(CC(C=O)c2cccs2)cc1	N#Cc1ccc([CH]C(C=O)c2cccs2)cc1 + [H]	371.2
carboxy	N#Cc1ccc(CC(C=O)C(=O)O)cc1	N#Cc1ccc([CH]C(C=O)C(=O)O)cc1 + [H]	376.9

substituent	molecule	product	bond dissociation enthalpy (kJ/mol)
phenyl	O=C(O)C1CN(c2ccccc2)CCO1	O=C(O)C1CN(c2ccccc2)[CH]CO1 + [H]	382.5
isopropyl	CC(C)N1CCOC(C(=O)O)C1	CC(C)N1[CH]COC(C(=O)O)C1 + [H]	384.7
dimethylamino	CN(C)N1CCOC(C(=O)O)C1	CN(C)N1[CH]COC(C(=O)O)C1 + [H]	389.9
methylthio	CSN1CCOC(C(=O)O)C1	CSN1[CH]COC(C(=O)O)C1 + [H]	392.6
hydroxymethyl	O=C(O)C1CN(CO)CCO1	O=C(O)C1CN(CO)[CH]CO1 + [H]	392.6
amino	NN1CCOC(C(=O)O)C1	NN1[CH]COC(C(=O)O)C1 + [H]	393.5
acetyl	CC(=O)N1CCOC(C(=O)O)C1	CC(=O)N1[CH]COC(C(=O)O)C1 + [H]	395.3
ethynyl	C#CN1CCOC(C(=O)O)C1	C#CN1[CH]COC(C(=O)O)C1 + [H]	395.3
methoxycarbonyl	COC(=O)N1CCOC(C(=O)O)C1	COC(=O)N1[CH]COC(C(=O)O)C1 + [H]	396.1
methylsulfonyl	CS(=O)(=O)N1CCOC(C(=O)O)C1	CS(=O)(=O)N1[CH]COC(C(=O)O)C1 + [H]	396.9
carboxy	O=C(O)C1CN(C(=O)O)CCO1	O=C(O)C1CN(C(=O)O)[CH]CO1 + [H]	397.8
mercapto	O=C(O)C1CN(S)CCO1	O=C(O)C1CN(S)[CH]CO1 + [H]	399.6
methyl	CN1CCOC(C(=O)O)C1	CN1[CH]COC(C(=O)O)C1 + [H]	399.6
benzyl	O=C(O)C1CN(Cc2ccccc2)CCO1	O=C(O)C1CN(Cc2ccccc2)[CH]CO1 + [H]	400.3
nitro	O=C(O)C1CN([N+](=O)[O-])CCO1	O=C(O)C1CN([N+](=O)[O-])[CH]CO1 + [H]	400.6
carbamoyl	NC(=O)N1CCOC(C(=O)O)C1	NC(=O)N1[CH]COC(C(=O)O)C1 + [H]	400.8
aminomethyl	NCN1CCOC(C(=O)O)C1	NCN1[CH]COC(C(=O)O)C1 + [H]	401.1
formyl	O=CN1CCOC(C(=O)O)C1	O=CN1[CH]COC(C(=O)O)C1 + [H]	402.9
fluoro	O=C(O)C1CN(F)CCO1	O=C(O)C1CN(F)[CH]CO1 + [H]	408.0
trifluoromethyl	O=C(O)C1CN(C(F)(F)F)CCO1	O=C(O)C1CN(C(F)(F)F)[CH]CO1 + [H]	409.0

Oxime formation with NO:

substituent	molecule	product	reaction enthalpy (kJ/mol)
methylsulfonyl	CS(=O)(=O)CC=O	CS(=O)(=O)CC=NO + O	-62.7
carboxy	O=CCC(=O)O	O=C(O)CC=NO + O	-61.9
cyano	N#CCC=O	N#CCC=NO + O	-60.5
trifluoromethoxy	O=CCOC(F)(F)F	ON=CCOC(F)(F)F + O	-60.4
phenoxy	O=CCOc1ccccc1	ON=CCOc1ccccc1 + O	-59.3
4-cyanophenyl	N#Cc1ccc(CC=O)cc1	N#Cc1ccc(CC=NO)cc1 + O	-57.8
methoxy	COCC=O	COCC=NO + O	-57.7
4-(trifluoromethyl)phenyl	O=CCc1ccc(C(F)(F)F)cc1	ON=CCc1ccc(C(F)(F)F)cc1 + O	-57.2
tert-butyl	CC(C)(C)CC=O	CC(C)(C)CC=NO + O	-56.8
4-chlorophenyl	O=CCc1ccc(Cl)cc1	ON=CCc1ccc(Cl)cc1 + O	-56.4
oxiranyl	O=CCC1CO1	ON=CCC1CO1 + O	-56.3
acetoxy	CC(=O)OCC=O	CC(=O)OCC=NO + O	-55.6
mercapto	O=CCS	ON=CCS + O	-55.5
methylthio	CSCC=O	CSCC=NO + O	-54.7
hydroxymethyl	O=CCCO	OCCC=NO + O	-52.6
propargyl	C#CCCC=O	C#CCCC=NO + O	-52.6
trimethylsilyl	C[Si](C)(C)CC=O	C[Si](C)(C)CC=NO + O	-52.4
benzyl	O=CCCc1ccccc1	ON=CCCc1ccccc1 + O	-52.3
carboxymethyl	O=CCCC(=O)O	O=C(O)CCC=NO + O	-50.4
amino	NCC=O	NCC=NO + O	-50.0